**Bond strengths of C=CCC(=N)OCP(C)C, calculated (gas phase, 298.15 K, ±0.5 kcal/mol)**

bond	radicals formed	bond dissociation enthalpy (kcal/mol)
C-C	[CH]=C + [CH2]C(=N)OCP(C)C	94.8
C-C	[CH2]C=C + CP(C)CO[C]=N	79.6
C-O	C=CC[C]=N + CP(C)C[O]	91.3
C-O	C=CCC(=N)[O] + [CH2]P(C)C	74.4
C-P	[CH2]OC(=N)CC=C + C[P]C	70.8
C-P	C=CCC(=N)OC[P]C + [CH3]	75.8
C-H	[CH]=CCC(=N)OCP(C)C + [H]	111.5
C-H	C=[C]CC(=N)OCP(C)C + [H]	108.5
C-H	C=C[CH]C(=N)OCP(C)C + [H]	84.1
N-H	C=CCC(=[N])OCP(C)C + [H]	98.8
C-H	C=CCC(=N)O[CH]P(C)C + [H]	94.8
C-H	[CH2]P(C)COC(=N)CC=C + [H]	99.1